Calculated electron affinities of radicals (gas phase, 298.15 K, machine-learned potential, ±0.6 kcal/mol):

radical: anion | electron affinity (kcal/mol)
- O=C([CH]O)OC(=O)CCl: O=C([CH-]O)OC(=O)CCl | 52.4
- O=C([CH]Cl)OC(=O)CCCl: O=C([CH-]Cl)OC(=O)CCCl | 61.6
- O=C([CH]CO)OC(=O)Cc1ccccc1: O=C([CH-]CO)OC(=O)Cc1ccccc1 | 63.0
- O=C([CH]CO)OC(=O)CCO: O=C([CH-]CO)OC(=O)CCO | 63.4
- [O]CC(=O)OC(=O)CCl: O=C(C[O-])OC(=O)CCl | 63.9
- O=C([CH]c1ccccc1)OC(=O)CCO: O=C([CH-]c1ccccc1)OC(=O)CCO | 64.8
- [O]CCC(=O)OC(=O)Cc1ccccc1: O=C(CC[O-])OC(=O)Cc1ccccc1 | 65.5
- O=C([CH]Cl)OC(=O)CO: O=C([CH-]Cl)OC(=O)CO | 66.0
- O=C([CH]Cl)OC(=O)Cc1ccc([N+](=O)[O-])cc1: O=C([CH-]Cl)OC(=O)Cc1ccc([N+](=O)[O-])cc1 | 68.8
- O=C([CH]OC(F)(F)F)OC(=O)CC(F)F: O=C([CH-]OC(F)(F)F)OC(=O)CC(F)F | 69.7
- O=C([CH]CF)OC(=O)CCCl: O=C([CH-]CF)OC(=O)CCCl | 70.4
- O=C([CH]CF)OC(=O)C[N+](=O)[O-]: O=C([CH-]CF)OC(=O)C[N+](=O)[O-] | 77.9
- O=C([CH]C(F)F)OC(=O)COC(F)(F)F: O=C([CH-]C(F)F)OC(=O)COC(F)(F)F | 78.3
- O=C([CH]c1ccc([N+](=O)[O-])cc1)OC(=O)CCl: O=C([CH-]c1ccc([N+](=O)[O-])cc1)OC(=O)CCl | 78.7